# Bonds broken and formed (computed, gas phase, 298.15 K, bond dissociation enthalpies in kJ/mol, ±2 kJ/mol)

CC(C)c1cncc(C=O)c1 + ClCl (chlorine) -> CC(C)c1cncc(Cl)c1 + O=CCl: ΔH -95.8 kJ/mol
  broken: C-C in CC(C)c1cncc(C=O)c1 413.2, Cl-Cl in ClCl (chlorine) 242.0
  formed: C-Cl in CC(C)c1cncc(Cl)c1 403.9, C-Cl in O=CCl 347.1

CC(C)c1cncc(CN)c1 + O (water) -> CO (methanol) + CCc1cncc(CN)c1: ΔH 67.6 kJ/mol
  broken: C-C in CC(C)c1cncc(CN)c1 322.8, O-H in O (water) 496.4
  formed: C-O in CO (methanol) 384.1, C-H in CCc1cncc(CN)c1 367.5